Distorted molecules, calculated positions (Å) and forces (eV/Å, ±0.009). Atoms in the order of the SMILES, hydrogens last

**C#CC[C@@H](N)Cc1ccncc1**

Energy above the relaxed shape: 5.90 eV

C1: at (2.76, -1.67, -3.43); force (-3.92, 0.42, 6.22)
C2: at (2.07, -1.66, -2.29); force (5.60, -0.34, -9.14)
C3: at (1.38, -1.96, -1.12); force (-2.46, 0.46, 2.55)
C4: at (0.65, -0.62, -0.63); force (0.42, -2.23, -1.19)
N5: at (-0.38, -0.42, -1.70); force (-1.80, 3.84, 4.82)
C6: at (-0.10, -0.91, 0.60); force (3.77, 2.39, 5.39)
C7: at (-0.76, 0.35, 1.17); force (4.44, 0.36, -0.81)
C8: at (0.17, 1.40, 1.68); force (-6.51, 1.96, 1.34)
C9: at (-0.48, 2.55, 2.26); force (-4.58, -6.13, -5.55)
N10: at (-1.95, 2.75, 2.01); force (2.95, 2.50, 2.03)
C11: at (-2.74, 1.95, 1.42); force (18.05, -5.82, -0.49)
C12: at (-2.03, 0.60, 0.94); force (-5.64, 1.04, 0.62)
H13: at (3.24, -1.41, -4.38); force (-0.38, -0.21, 0.84)
H14: at (2.05, -2.23, -0.29); force (-0.08, -0.41, -0.28)
H15: at (0.53, -2.72, -1.27); force (1.42, 0.88, 0.21)
H16: at (1.47, 0.12, -0.40); force (-1.08, -0.17, -0.79)
H17: at (-0.70, 0.64, -1.46); force (-0.15, -3.03, -0.23)
H18: at (0.11, -0.10, -2.42); force (2.70, 0.61, -4.55)
H19: at (0.69, -1.22, 1.52); force (-1.50, 0.69, -2.37)
H20: at (-0.69, -1.73, 0.62); force (-2.45, -2.59, -0.70)
H21: at (1.10, 1.25, 2.07); force (2.93, -0.89, 0.29)
H22: at (0.07, 3.23, 2.70); force (1.81, 3.59, 2.32)
H23: at (-3.60, 1.99, 1.39); force (-14.45, 1.35, -0.59)
H24: at (-2.68, -0.30, 0.64); force (0.92, 1.72, 0.06)

**CC(=O)CCCCc1ccncc1**

Energy above the relaxed shape: 6.29 eV

C1: at (-1.57, 3.83, -1.76); force (0.14, 5.01, -1.96)
C2: at (-0.71, 2.57, -1.81); force (-9.47, 1.23, 7.00)
O3: at (0.22, 2.49, -2.42); force (7.37, -1.30, -4.96)
C4: at (-1.34, 1.51, -0.73); force (0.24, -0.73, -7.63)
C5: at (-0.36, 0.32, -0.77); force (-5.17, 0.88, 0.94)
C6: at (0.84, 0.70, -0.13); force (2.24, -3.07, 6.30)
C7: at (1.79, -0.66, 0.06); force (-1.35, 3.16, 7.36)
C8: at (1.19, -1.85, 0.81); force (-0.34, 4.42, 1.24)
C9: at (0.56, -2.92, 0.12); force (5.30, 8.95, -1.52)
C10: at (0.20, -3.74, 0.95); force (-6.90, -13.10, 3.64)
N11: at (0.02, -3.77, 2.29); force (0.73, -0.34, -0.74)
C12: at (0.50, -2.71, 2.89); force (-1.46, 0.22, 4.73)
C13: at (1.03, -1.64, 2.24); force (1.06, -0.47, -2.26)
H14: at (-1.17, 4.64, -2.71); force (-0.99, -2.25, 2.98)
H15: at (-1.58, 4.47, -0.76); force (0.80, -1.47, -1.69)
H16: at (-2.67, 3.84, -1.94); force (0.66, -1.07, -0.12)
H17: at (-2.37, 1.24, -1.26); force (1.92, 0.37, 1.22)
H18: at (-1.54, 2.07, 0.08); force (-0.32, 1.18, 3.16)
H19: at (-1.05, -0.34, -0.23); force (1.38, -0.98, 0.25)
H20: at (-0.27, -0.03, -1.74); force (0.18, -0.44, -1.78)
H21: at (0.58, 0.96, 0.94); force (0.06, -0.18, -0.87)
H22: at (1.41, 1.53, -0.39); force (0.97, 1.09, -1.52)
H23: at (2.73, -0.30, 0.53); force (-0.57, -0.41, -0.09)
H24: at (1.95, -0.75, -0.85); force (1.89, -2.16, -8.20)
H25: at (0.72, -2.78, -0.88); force (-0.37, -1.07, -2.58)
H26: at (-0.27, -4.81, 0.49); force (1.19, 2.60, 1.12)
H27: at (0.32, -2.66, 4.10); force (0.52, -0.14, -3.12)
H28: at (1.35, -0.82, 2.87); force (0.29, 0.08, -0.89)

**Cc1ccc([C@@H]2N[C@@H]2CCO)cc1**

Energy above the relaxed shape: 2.83 eV

C1: at (2.50, -0.08, -3.71); force (-7.19, -5.83, -3.17)
C2: at (1.41, -0.37, -2.61); force (-0.46, 2.21, -1.59)
C3: at (1.10, -1.63, -2.08); force (4.42, 0.99, -2.59)
C4: at (0.18, -1.68, -1.13); force (-2.35, -4.17, 5.14)
C5: at (-0.55, -0.64, -0.59); force (-0.15, 2.44, -2.67)
C6: at (-1.60, -0.79, 0.40); force (1.59, -3.94, -0.26)
N7: at (-2.19, 0.35, 0.91); force (-1.94, 3.53, -1.29)
C8: at (-1.31, -0.26, 1.78); force (-2.93, -5.10, 2.38)
C9: at (-0.12, 0.35, 2.18); force (1.75, 4.37, 2.77)
C10: at (-0.43, 1.54, 3.24); force (1.86, -2.68, 0.23)
O11: at (-0.94, 0.76, 4.40); force (-0.65, 4.39, 1.91)
C12: at (-0.36, 0.62, -1.25); force (-0.53, -0.23, 0.39)
C13: at (0.58, 0.75, -2.26); force (0.82, -1.56, 0.76)
H14: at (3.25, 0.40, -3.39); force (5.34, 3.47, 2.08)
H15: at (2.74, -1.10, -4.11); force (0.51, 0.97, 0.64)
H16: at (2.01, 0.33, -4.65); force (0.55, 0.20, 1.51)
H17: at (1.88, -2.41, -2.33); force (-1.54, 0.40, 0.41)
H18: at (0.05, -2.68, -0.48); force (0.24, 1.84, -1.81)
H19: at (-2.14, -1.79, 0.35); force (0.46, 1.52, 0.19)
H20: at (-3.12, 0.15, 1.13); force (-1.39, 0.23, 0.43)
H21: at (-1.84, -0.91, 2.59); force (1.24, 1.21, -1.29)
H22: at (0.60, -0.25, 2.68); force (0.34, -1.00, 0.35)
H23: at (0.39, 0.84, 1.40); force (0.53, 0.40, -1.31)
H24: at (0.58, 2.04, 3.48); force (-1.59, -0.55, -0.19)
H25: at (-1.14, 2.24, 2.82); force (-0.33, 0.16, 0.12)
H26: at (-1.20, 1.51, 5.15); force (0.99, -2.96, -2.87)
H27: at (-0.99, 1.48, -0.98); force (0.37, -0.56, 0.01)
H28: at (0.77, 1.71, -2.69); force (0.03, 0.23, -0.30)

**C#CCc1cccc(CCC(C)=O)c1**

Energy above the relaxed shape: 5.04 eV

C1: at (2.16, 4.32, 2.14); force (-1.23, -2.67, -0.72)
C2: at (1.64, 3.20, 2.04); force (0.65, 0.34, 1.77)
C3: at (1.01, 1.79, 2.31); force (8.16, 2.89, -17.42)
C4: at (0.12, 1.50, 1.05); force (0.81, -0.85, 1.48)
C5: at (-0.20, 2.42, 0.08); force (-0.96, 2.45, 0.62)
C6: at (-1.22, 2.08, -0.81); force (-1.25, -1.20, -3.24)
C7: at (-1.70, 0.73, -1.01); force (5.98, 3.31, 7.64)
C8: at (-1.26, -0.18, 0.08); force (-3.21, -0.05, -6.80)
C9: at (-1.71, -1.55, -0.12); force (-3.38, -0.77, -2.53)
C10: at (-1.07, -2.39, -1.15); force (5.88, 0.06, 0.26)
C11: at (0.49, -2.72, -0.56); force (-2.96, 1.10, -3.37)
C12: at (1.57, -2.98, -1.60); force (-4.41, 0.01, -2.50)
O13: at (0.63, -2.69, 0.61); force (1.15, -0.34, 2.21)
C14: at (-0.34, 0.16, 0.94); force (2.21, 2.87, 2.68)
H15: at (2.62, 5.25, 1.94); force (0.09, 0.29, 0.12)
H16: at (0.60, 1.80, 3.05); force (-8.51, 0.17, 14.53)
H17: at (1.78, 1.06, 2.28); force (0.90, -0.61, 0.27)
H18: at (0.07, 3.53, 0.18); force (-0.14, -2.03, -0.12)
H19: at (-1.64, 2.80, -1.59); force (0.93, -0.69, 1.39)
H20: at (-2.38, 0.64, -1.68); force (-4.05, -1.48, -3.81)
H21: at (-2.78, -1.64, -0.38); force (0.06, 0.96, 0.02)
H22: at (-1.72, -2.05, 0.73); force (0.51, -2.30, 4.00)
H23: at (-0.80, -1.95, -2.07); force (0.03, 1.63, -1.02)
H24: at (-1.27, -3.33, -1.57); force (-1.84, -1.62, 0.68)
H25: at (1.09, -3.58, -2.47); force (0.66, 0.33, 1.61)
H26: at (1.82, -2.12, -2.19); force (0.57, 0.83, 0.50)
H27: at (2.29, -3.50, -1.14); force (3.16, -1.62, 1.16)
H28: at (0.02, -0.49, 1.68); force (0.20, -1.00, 0.61)